# Calculated vibrations (gas phase, harmonic)

## CC(=O)N[C@@H]1CNC[C@@H]2CC[C@@H](N)[C@@H]2C1, C11H21N3O

Frequencies (harmonic, cm-1): 29, 46, 56, 72, 93, 156, 187, 203, 216, 226, 256, 290, 312, 355, 380, 388, 397, 420, 460, 486, 534, 557, 577, 594, 629, 670, 703, 786, 841, 875, 886, 900, 933, 935, 975, 985, 1002, 1003, 1036, 1041, 1059, 1080, 1088, 1115, 1129, 1131, 1142, 1157, 1177, 1201, 1206, 1231, 1254, 1259, 1275, 1306, 1309, 1320, 1339, 1348, 1352, 1356, 1359, 1374, 1388, 1392, 1397, 1405, 1420, 1428, 1479, 1482, 1488, 1492, 1494, 1504, 1510, 1511, 1544, 1657, 1738, 2996, 3005, 3012, 3014, 3017, 3021, 3022, 3030, 3046, 3056, 3060, 3067, 3091, 3100, 3101, 3138, 3149, 3490, 3535, 3579, 3652
Zero-point energy: 852.7 kJ/mol
Entropy at 298.15 K (vibrations below 60 cm^-1 counted as 60): 515.9 J/(mol K)
Rotational constants (GHz): 1.067, 0.330, 0.269

## CC(=O)N[C@@H]1CNC[C@@H]2CC[C@H](N)[C@@H]2C1, C11H21N3O

Frequencies (harmonic, cm-1): 38, 42, 54, 74, 95, 145, 162, 178, 201, 224, 245, 310, 340, 360, 368, 386, 401, 429, 473, 517, 534, 556, 585, 628, 655, 681, 748, 798, 830, 874, 894, 910, 919, 935, 960, 980, 1005, 1007, 1022, 1032, 1058, 1060, 1083, 1105, 1129, 1139, 1148, 1170, 1185, 1198, 1226, 1237, 1265, 1270, 1272, 1291, 1306, 1311, 1323, 1326, 1342, 1348, 1375, 1380, 1388, 1397, 1407, 1412, 1420, 1433, 1480, 1483, 1494, 1496, 1499, 1502, 1514, 1518, 1545, 1656, 1740, 2929, 2949, 2954, 3007, 3035, 3044, 3050, 3054, 3056, 3059, 3067, 3079, 3085, 3105, 3106, 3138, 3151, 3493, 3572, 3576, 3652
Zero-point energy: 853.5 kJ/mol
Entropy at 298.15 K (vibrations below 60 cm^-1 counted as 60): 516.8 J/(mol K)
Rotational constants (GHz): 1.019, 0.347, 0.285